**Geometry and vibrations, computed (isolated molecules, Å, at the energy minimum)**

C=CN1CCC[C@@H]1NC, C7H14N2:

Vibrational wavenumbers, cm⁻¹: 66, 89, 150, 205, 213, 243, 260, 295, 368, 511, 544, 594, 676, 694, 757, 799, 811, 874, 893, 936, 954, 991, 998, 1040, 1069, 1085, 1152, 1168, 1173, 1181, 1216, 1244, 1273, 1294, 1323, 1336, 1353, 1382, 1396, 1404, 1453, 1470, 1490, 1498, 1508, 1511, 1532, 1535, 1679, 2966, 3003, 3036, 3058, 3066, 3073, 3085, 3120, 3127, 3130, 3154, 3172, 3265, 3533
Zero-point energy: 130.8 kcal/mol
Entropy at 298.15 K (vibrations below 60 cm^-1 counted as 60): 395.5 J/(mol K)
Rotational constants (GHz): 2.277, 1.391, 1.059

23
C7H14N2
C 2.153 -1.853 -1.234
C 1.539 -1.282 -0.185
N 0.418 -0.492 -0.225
C -0.359 -0.387 -1.441
C -1.559 0.447 -1.013
C -1.785 0.003 0.433
C -0.386 -0.298 0.988
N 0.101 0.732 1.886
C 0.308 2.036 1.273
H 3.048 -2.431 -1.073
H 1.793 -1.741 -2.246
H 1.946 -1.418 0.811
H -0.665 -1.380 -1.799
H 0.226 0.084 -2.232
H -2.427 0.282 -1.647
H -1.305 1.505 -1.055
H -2.375 -0.913 0.448
H -2.297 0.742 1.045
H -0.395 -1.219 1.575
H 0.964 0.416 2.308
H 0.917 1.996 0.364
H 0.794 2.689 1.994
H -0.655 2.481 1.024

C=CN1CCC[C@@H]2[C@@H]3CCC[C@@H]3[C@H](C(=O)c3cnc[nH]3)CC[C@@H]21, C19H27N3O:

Vibrational wavenumbers, cm⁻¹: 14, 46, 61, 74, 81, 117, 131, 155, 162, 173, 181, 205, 212, 225, 246, 279, 284, 317, 323, 332, 351, 404, 412, 435, 470, 513, 529, 580, 595, 604, 618, 644, 652, 671, 689, 716, 734, 770, 794, 810, 812, 821, 846, 859, 874, 881, 897, 907, 916, 923, 935, 939, 957, 972, 991, 999, 1014, 1019, 1025, 1046, 1051, 1065, 1077, 1095, 1101, 1112, 1120, 1134, 1154, 1161, 1169, 1189, 1204, 1205, 1223, 1230, 1246, 1254, 1268, 1280, 1288, 1297, 1302, 1310, 1312, 1321, 1327, 1332, 1334, 1344, 1356, 1362, 1366, 1376, 1382, 1392, 1395, 1398, 1404, 1411, 1430, 1434, 1443, 1453, 1467, 1488, 1488, 1492, 1492, 1496, 1502, 1512, 1520, 1525, 1588, 1676, 1709, 2958, 2978, 2984, 3003, 3019, 3023, 3031, 3039, 3041, 3044, 3047, 3055, 3060, 3068, 3082, 3087, 3089, 3090, 3106, 3114, 3127, 3148, 3175, 3255, 3264, 3265, 3648
Zero-point energy: 277.5 kcal/mol
Entropy at 298.15 K (vibrations below 60 cm^-1 counted as 60): 603.2 J/(mol K)
Rotational constants (GHz): 0.359, 0.192, 0.149

50
C19H27N3O
C -3.402 -2.253 3.096
C -2.410 -2.443 2.212
N -1.182 -1.809 2.156
C -0.955 -0.717 3.085
C 0.525 -0.377 3.168
C 1.125 -0.128 1.789
C 0.856 -1.340 0.900
C 1.573 -1.379 -0.457
C 3.112 -1.474 -0.254
C 3.747 -0.234 -0.916
C 2.585 0.734 -1.125
C 1.442 -0.219 -1.478
C 0.070 0.398 -1.830
C -0.188 1.807 -1.341
O 0.150 2.239 -0.248
C -0.950 2.679 -2.235
C -1.480 2.568 -3.503
N -2.131 3.715 -3.858
C -1.998 4.517 -2.819
N -1.300 3.941 -1.820
C -1.144 -0.476 -1.459
C -1.464 -0.578 0.030
C -0.646 -1.616 0.803
H -4.270 -2.890 3.050
H -3.367 -1.503 3.870
H -2.528 -3.199 1.443
H -1.537 0.173 2.804
H -1.312 -1.037 4.063
H 1.045 -1.213 3.643
H 0.654 0.496 3.808
H 2.199 0.041 1.882
H 0.700 0.773 1.349
H 1.254 -2.209 1.439
H 1.220 -2.294 -0.943
H 3.341 -1.503 0.811
H 3.507 -2.395 -0.682
H 4.173 -0.502 -1.884
H 4.550 0.190 -0.315
H 2.778 1.464 -1.913
H 2.360 1.283 -0.213
H 1.759 -0.693 -2.415
H 0.050 0.477 -2.920
H -1.428 1.727 -4.173
H -2.390 5.517 -2.751
H -1.047 4.321 -0.924
H -0.982 -1.475 -1.874
H -2.015 -0.066 -1.974
H -2.513 -0.865 0.134
H -1.369 0.402 0.500
H -0.770 -2.577 0.291